**Calculated electron affinities of radicals (gas phase, 298.15 K, ±2 kJ/mol)**

radical: anion; electron affinity (kJ/mol)
COC(=O)CSCC[NH]: COC(=O)CSCC[NH-]; 111.3
COC(=O)[CH]SCCN: COC(=O)[CH-]SCCN; 187.2
COC(=O)[CH]SCBr: COC(=O)[CH-]SCBr; 213.6